**Geometry, calculated (gas phase, Å, at the energy minimum)**

46
C17H25NOS2
C -0.875 -1.824 -3.664
C 3.063 -0.134 2.792
H -1.125 -2.890 -1.180
H 0.183 2.979 2.981
C -0.719 2.440 2.679
C -0.434 -2.437 -0.472
C -1.515 -2.005 -4.885
H -0.752 -0.039 0.737
H -1.888 2.157 0.904
C 0.172 1.827 0.400
H -1.007 -2.099 0.390
H -0.032 1.867 -0.671
C 1.898 0.841 2.829
H 2.167 1.736 2.268
H 2.811 -1.055 3.321
H 0.982 -1.648 -1.892
H -0.928 3.625 0.881
H 0.523 -0.788 2.646
S -2.619 1.660 -2.572
H 0.265 -3.205 -0.144
H 1.710 0.267 -0.750
H -0.155 -2.555 -3.332
C -0.911 2.574 1.172
H -1.537 0.462 2.845
C -2.728 -0.106 -4.639
H -0.453 0.886 4.160
H -1.552 2.904 3.209
H -1.279 -2.873 -5.486
C -1.183 -0.699 -2.906
H 1.774 -2.021 1.257
H 1.774 1.154 3.871
S 3.657 -0.561 1.146
H 1.141 2.313 0.545
N -2.426 -1.172 -5.384
C 2.196 -1.382 0.480
H -2.142 1.297 -1.378
H 3.932 0.300 3.288
C 1.155 -0.448 -0.137
O -0.627 -0.373 -1.720
C 0.309 -1.278 -1.114
C 0.262 0.361 0.838
C -2.147 0.186 -3.410
C 0.553 0.267 2.351
H -3.480 0.563 -5.039
H 2.584 -2.044 -0.297
C -0.599 0.973 3.082
SMILES: C[C@@H](Oc1ccncc1S)[C@@H]1CSCC[C@H]2CCCC[C@H]21

46
C17H25NOS2
S -0.653 5.275 -0.545
C -1.006 -2.201 -0.349
H -0.236 0.613 0.564
H -1.793 1.643 -1.243
H 1.032 -4.891 0.508
C -1.830 -2.002 0.936
C 0.733 4.892 1.765
N 1.467 4.266 2.687
C 0.693 1.169 -1.267
C 0.661 -3.869 0.590
H -1.254 -1.495 1.713
H -0.027 -3.782 -1.437
C 1.885 3.039 2.379
H -3.674 -1.702 -0.135
H -1.695 -2.090 -1.191
C -1.735 0.600 -0.926
C 0.564 1.075 -2.773
C 0.370 4.343 0.540
C 1.270 -1.441 0.455
H 2.252 -3.042 -0.589
H 0.533 -1.383 -1.543
H 2.092 -0.746 0.270
H -2.094 -2.984 1.337
H 2.574 -3.017 1.137
H -1.251 -4.340 -0.309
H 1.715 0.914 -0.981
H -2.054 -0.013 -1.769
C 1.793 -2.871 0.390
H 0.406 5.896 2.010
H 0.255 -3.759 1.600
H -0.375 4.561 -1.640
H -0.415 1.423 -3.097
S -2.962 0.526 0.398
O 0.465 2.558 -0.970
C 1.598 2.392 1.183
C 0.133 -1.184 -0.541
H 0.911 -1.231 1.468
H 0.698 0.050 -3.112
H 2.485 2.536 3.126
C 0.816 3.049 0.239
C -3.129 -1.245 0.694
H 1.972 1.394 1.017
H 1.322 1.696 -3.248
C -0.438 -3.623 -0.435
C -0.300 0.296 -0.481
H -3.771 -1.297 1.574
SMILES: C[C@@H](Oc1ccncc1S)[C@H]1CSCC[C@@H]2CCCC[C@@H]21

46
C17H25NOS2
H -1.837 0.815 -0.632
O 0.568 1.822 -0.202
H -1.417 -2.557 -0.039
H -3.181 -0.268 0.766
C -0.577 -0.621 0.331
H 4.756 2.709 -1.787
C -1.570 -1.742 0.680
C 1.848 2.239 -0.140
H 0.383 2.910 -2.597
H -1.175 -0.293 -3.039
H -1.922 -3.097 2.319
H -1.022 -1.702 -2.018
C -0.399 2.188 -2.369
H -3.514 -2.818 -0.888
C -1.463 -0.706 -2.073
H -1.243 2.723 -1.936
C 0.831 -1.219 0.265
C -3.049 -1.339 0.597
C 4.045 2.696 -0.971
H -0.722 1.734 -3.303
H 0.866 -1.991 -0.512
N 4.494 3.121 0.209
H -4.791 -1.633 -0.655
H 3.982 3.469 2.173
S -3.263 -0.825 -2.198
C 2.746 2.256 -1.202
S 1.288 2.662 2.550
C -1.210 -2.313 2.053
H 0.125 2.579 1.897
C -0.990 0.186 -0.914
H 0.932 0.576 -1.808
H 0.253 -3.730 1.393
C 0.209 -2.869 2.067
H -0.582 0.083 1.171
H 2.461 1.939 -2.193
C 0.102 1.147 -1.384
H -1.310 -1.523 2.805
H 2.216 -2.262 1.552
H 0.464 -3.235 3.063
C 2.300 2.686 1.110
H 1.567 -0.461 -0.003
C -3.710 -1.759 -0.713
C 3.617 3.116 1.216
C 1.219 -1.825 1.611
H -3.592 -1.847 1.399
H 1.269 -1.019 2.349
SMILES: C[C@@H](Oc1ccncc1S)[C@H]1CSCC[C@@H]2CCCC[C@H]21

26
C10H11NO3S
C -1.030 -1.352 1.472
C 2.240 -1.013 -0.442
H 2.121 1.000 -3.850
O 1.107 0.723 -1.335
H 2.669 -0.525 -3.937
C 3.320 0.482 -2.286
H 3.034 -1.714 -0.253
C -3.008 1.293 2.699
C 0.293 0.125 -0.421
H 0.730 -2.574 1.603
S -3.272 0.204 1.331
C 0.264 -1.718 1.136
H -2.444 2.157 2.360
H -1.599 -1.921 2.193
C 2.283 0.012 -1.327
O -3.847 0.975 0.268
H -3.997 1.590 3.042
N 2.935 0.420 -3.692
H 4.215 -0.119 -2.136
C 0.940 -0.964 0.174
H 3.582 1.514 -2.053
C -0.996 0.517 -0.113
H -2.478 0.756 3.480
C -1.637 -0.250 0.853
O -3.935 -0.964 1.830
H -1.492 1.346 -0.595
SMILES: CS(=O)(=O)c1ccc2cc(CN)oc2c1

32
C12H14BrN3O2
H 1.250 -2.069 -0.652
C 0.376 -1.637 -1.144
C 0.465 -0.095 -0.931
Br 2.018 0.542 -1.993
N -0.998 -2.185 0.890
H -2.013 -0.997 2.274
O 2.201 3.292 -0.101
C 0.945 1.672 1.073
H -1.205 1.881 1.031
H -2.582 1.500 -2.344
H 1.929 2.558 2.594
O 0.069 3.247 -0.470
H 2.889 1.712 1.578
H -0.833 -3.343 -0.815
H 0.338 -2.609 -4.743
C -0.255 0.004 1.623
H 1.757 -0.333 0.717
C -0.433 1.532 1.713
C 0.401 -1.988 -2.565
C 0.835 0.210 0.521
C -1.719 1.037 -1.935
H -1.757 -1.864 -1.075
C 0.352 -2.329 -3.719
C -0.719 0.560 -1.462
H -0.549 1.984 2.696
H 0.261 -0.371 2.504
H -1.629 -2.902 1.216
H -2.122 -0.402 0.618
C -0.890 -2.288 -0.554
N 1.988 1.714 2.039
C -1.452 -0.875 1.346
N 1.081 2.839 0.071
SMILES: C#C[C@@H]1CNC[C@@H]2C[C@](N)([N+](=O)[O-])[C@@H]2[C@]1(Br)C#C

32
C12H14BrN3O2
H -1.193 4.231 0.179
H -0.587 0.506 0.628
Br 2.241 -0.780 -1.659
C 2.041 1.184 0.281
H 1.674 -2.584 2.113
H -0.248 -0.248 -2.884
H -2.853 -0.896 -0.422
H -0.743 -3.079 1.180
H -0.897 1.331 -3.286
C -0.738 3.421 -0.336
C 2.756 1.749 1.070
N -1.914 0.330 -1.781
C 0.412 1.379 -1.611
C -2.011 -0.963 -1.112
C -0.190 2.518 -0.918
H 2.416 -1.319 1.383
N 1.603 -1.919 1.355
N 0.254 -0.448 2.801
H -0.118 -2.029 -0.971
H -1.725 -1.638 1.602
O -0.720 0.276 2.935
O 1.096 -0.656 3.657
C -0.849 -2.003 1.070
H 3.390 2.260 1.752
H 1.177 1.751 -2.294
C -0.675 0.658 -2.456
C 0.406 -1.184 1.440
C 1.129 0.456 -0.587
C -0.757 -1.398 -0.356
C 0.084 -0.268 0.248
H -2.192 1.084 -1.169
H -2.270 -1.724 -1.852
SMILES: C#C[C@@H]1CNC[C@@H]2C[C@](N)([N+](=O)[O-])[C@H]2[C@]1(Br)C#C